A distorted molecule: calculated positions (bohr), relaxed positions (bohr), forces (hartree/bohr, ±0.00018) and work on the way back, half of force times distance (hartree); atoms in the order of the SMILES, hydrogens last

COC[C@H](Cl)CCC1CC1

Positions:
C1 -2.935 6.331 -0.085
O2 -0.839 4.792 -0.383
C3 -0.990 3.283 -2.495
C4 1.414 1.812 -2.822
Cl5 1.096 -0.218 -5.561
C6 2.012 0.228 -0.410
C7 -0.013 -1.634 0.335
C8 0.822 -3.246 2.532
C9 -0.373 -5.773 2.879
C10 2.257 -5.588 1.989
H11 -3.237 7.612 -1.694
H12 -2.782 7.501 1.652
H13 -4.724 5.185 0.214
H14 -2.634 2.013 -2.404
H15 -1.226 4.498 -4.266
H16 3.018 3.112 -3.168
H17 3.788 -0.814 -0.868
H18 2.483 1.545 1.034
H19 -0.606 -2.807 -1.188
H20 -1.779 -0.491 0.939
H21 1.371 -2.241 4.185
H22 -1.927 -6.256 1.543
H23 -0.700 -6.396 4.819
H24 2.580 -6.057 0.006
H25 3.786 -6.053 3.287

Relaxed positions:
C1 -2.955 6.337 -0.051
O2 -0.786 4.829 -0.399
C3 -1.001 3.301 -2.568
C4 1.419 1.784 -2.789
Cl5 1.108 -0.174 -5.548
C6 2.039 0.199 -0.477
C7 -0.047 -1.596 0.363
C8 0.791 -3.237 2.529
C9 -0.417 -5.773 2.909
C10 2.266 -5.596 1.971
H11 -3.245 7.607 -1.656
H12 -2.658 7.450 1.648
H13 -4.644 5.168 0.185
H14 -2.629 2.033 -2.416
H15 -1.253 4.462 -4.261
H16 2.981 3.054 -3.200
H17 3.757 -0.873 -0.866
H18 2.464 1.519 1.051
H19 -0.599 -2.808 -1.216
H20 -1.720 -0.522 0.920
H21 1.323 -2.231 4.229
H22 -1.848 -6.335 1.568
H23 -0.718 -6.428 4.817
H24 2.607 -6.036 0.006
H25 3.760 -6.140 3.247

Forces:
C1 -0.0366 0.0061 0.0168
O2 0.0154 0.0052 0.0178
C3 -0.0155 0.0115 -0.0475
C4 0.0136 -0.0089 0.0215
Cl5 0.0011 0.0085 0.0083
C6 0.0191 -0.0143 -0.0455
C7 -0.0267 0.0328 0.0352
C8 -0.0080 0.0067 -0.0155
C9 -0.0339 -0.0075 0.0111
C10 0.0234 -0.0100 -0.0134
H11 0.0021 -0.0044 0.0011
H12 0.0077 -0.0092 -0.0121
H13 0.0178 0.0091 -0.0077
H14 0.0029 0.0009 -0.0003
H15 -0.0014 -0.0129 0.0192
H16 -0.0102 -0.0089 -0.0020
H17 -0.0108 0.0048 0.0053
H18 -0.0009 0.0103 0.0158
H19 -0.0013 -0.0095 -0.0154
H20 0.0246 -0.0185 -0.0083
H21 0.0019 0.0063 0.0107
H22 0.0179 0.0018 0.0115
H23 0.0001 0.0008 -0.0083
H24 0.0028 0.0024 0.0072
H25 -0.0053 -0.0029 -0.0055

Work:
C1 0.0007
O2 0.0004
C3 0.0019
C4 0.0005
Cl5 0.0002
C6 0.0020
C7 0.0016
C8 0.0002
C9 0.0009
C10 0.0003
H11 0.0000
H12 0.0007
H13 0.0007
H14 0.0000
H15 0.0003
H16 0.0005
H17 0.0000
H18 0.0000
H19 0.0002
H20 0.0011
H21 0.0002
H22 0.0008
H23 0.0000
H24 0.0001
H25 0.0003

Sum of the work: 0.0136 hartree. Energy above the relaxed shape: 0.0138 hartree